Heats of reaction (computed, isolated molecules, 298.15 K, from a machine-learned potential, ±0.6 kcal/mol)

reaction: type | heat of reaction (kcal/mol) | ΔG (kcal/mol)
NC(=O)CCCC[N+](=O)[O-] + water (O) ⇌ ammonia (N) + O=C(O)CCCC[N+](=O)[O-]: hydrolysis of the C(=O)-N bond | 0.6 | 0.5
NC(=O)CCCC[N+](=O)[O-] + methane (C) ⇌ CCCC(N)=O + CC[N+](=O)[O-]: exchange of groups with methane | 3.6 | 0.1
NC(=O)CCCC[N+](=O)[O-] + methane (C) ⇌ CCCCC(N)=O + nitromethane (C[N+](=O)[O-]): exchange of groups with methane | 5.6 | 2.1
NC(=O)CCCC[N+](=O)[O-] + 3 hydrogen ([H][H]) ⇌ NCCCCC(N)=O + 2 water (O): reduction of the nitro group with hydrogen | -102.3 | -98.4
CCC(CN)CCC(=O)O + methanol (CO) ⇌ CCC(CN)CCC(=O)OC + water (O): esterification with methanol | -4.5 | -3.6
CCC(CN)CCC(=O)O ⇌ CCC(CC)CN + carbon dioxide (O=C=O): loss of carbon dioxide | -6.0 | -16.9
CCC(CN)CCC(=O)O + methylamine (CN) ⇌ CCC(CN)CCC(=O)NC + water (O): condensation of the acid with methylamine | -7.1 | -5.8
CCC(CN)CCC(=O)O + methane (C) ⇌ acetic acid (CC(=O)O) + CCC(CC)CN: exchange of groups with methane | 3.1 | 0.2